## Enthalpies of isomers (computed, isolated molecules, 298.15 K)

### C13H13FO (±0.2 kcal/mol)

{"isomer": "Fc1ccc([C@@H]2CCC=C2[C@@H]2CO2)cc1", "delta_h_relative_to_the_lowest_isomer_listed_kcal_per_mol": 0.0}
{"isomer": "Fc1ccc([C@@H]2CCC=C2[C@H]2CO2)cc1", "delta_h_relative_to_the_lowest_isomer_listed_kcal_per_mol": 0.7}

### C8H9F3O2Si (±0.6 kcal/mol)

{"isomer": "O[SiH2]OCc1ccc(C(F)(F)F)cc1", "delta_h_relative_to_the_lowest_isomer_listed_kcal_per_mol": 0.0}
{"isomer": "OCO[SiH2]c1ccc(C(F)(F)F)cc1", "delta_h_relative_to_the_lowest_isomer_listed_kcal_per_mol": 32.3}
{"isomer": "FC(F)(F)O[SiH2]COc1ccccc1", "delta_h_relative_to_the_lowest_isomer_listed_kcal_per_mol": 37.2}

### C9H14F3NO2 (±0.2 kcal/mol)

{"isomer": "CO[C@@H]1C[C@]2(OC(F)(F)F)CCC[C@@H]2N1", "delta_h_relative_to_the_lowest_isomer_listed_kcal_per_mol": 0.0}
{"isomer": "CO[C@@H]1C[C@@]2(OC(F)(F)F)CCC[C@H]2N1", "delta_h_relative_to_the_lowest_isomer_listed_kcal_per_mol": 0.6}
{"isomer": "CO[C@@H]1C[C@]2(OC(F)(F)F)CCC[C@H]2N1", "delta_h_relative_to_the_lowest_isomer_listed_kcal_per_mol": 8.3}
{"isomer": "CO[C@@H]1C[C@@]2(OC(F)(F)F)CCC[C@@H]2N1", "delta_h_relative_to_the_lowest_isomer_listed_kcal_per_mol": 12.0}

### C10H11BrClNO (±0.2 kcal/mol)

{"isomer": "CO/C(Cc1ccc(Cl)cc1)=N/CBr", "delta_h_relative_to_the_lowest_isomer_listed_kcal_per_mol": 0.0}
{"isomer": "CO/C(Cc1ccc(Cl)cc1)=N\\CBr", "delta_h_relative_to_the_lowest_isomer_listed_kcal_per_mol": 4.0}

### C15H29N3S (±0.3 kcal/mol)

{"isomer": "CN([C@@H]1CCC[C@H]2CCNC[C@@H]2C1)[C@H]1CNCSC1", "delta_h_relative_to_the_lowest_isomer_listed_kcal_per_mol": 0.0}
{"isomer": "CN([C@@H]1CCC[C@@H]2CCNC[C@H]2C1)[C@H]1CNCSC1", "delta_h_relative_to_the_lowest_isomer_listed_kcal_per_mol": 1.0}
{"isomer": "CN([C@@H]1CCC[C@H]2CCNC[C@H]2C1)[C@H]1CNCSC1", "delta_h_relative_to_the_lowest_isomer_listed_kcal_per_mol": 4.1}
{"isomer": "CN([C@@H]1CCC[C@@H]2CCNC[C@@H]2C1)[C@H]1CNCSC1", "delta_h_relative_to_the_lowest_isomer_listed_kcal_per_mol": 9.2}

### C8H10N2O4S (±0.7 kcal/mol)

{"isomer": "CS(=O)(=O)N[C@@H](C(=O)O)c1ccncc1", "delta_h_relative_to_the_lowest_isomer_listed_kcal_per_mol": 0.0}
{"isomer": "CS(=O)(=O)[C@@H](Nc1ccncc1)C(=O)O", "delta_h_relative_to_the_lowest_isomer_listed_kcal_per_mol": 8.2}
{"isomer": "O=[N+]([O-])CNS(=O)(=O)Cc1ccccc1", "delta_h_relative_to_the_lowest_isomer_listed_kcal_per_mol": 68.4}
{"isomer": "O=[N+]([O-])CS(=O)(=O)NCc1ccccc1", "delta_h_relative_to_the_lowest_isomer_listed_kcal_per_mol": 75.7}

### C9H12N2O3 (±0.6 kcal/mol)

{"isomer": "CC(=O)NC(O)(O)Cc1ccncc1", "delta_h_relative_to_the_lowest_isomer_listed_kcal_per_mol": 0.0}
{"isomer": "CC(=O)Nc1ccc(O)c(CN)c1O", "delta_h_relative_to_the_lowest_isomer_listed_kcal_per_mol": 0.6}
{"isomer": "O=C(O[C@@H]1CCCN1)c1cc[nH]c1O", "delta_h_relative_to_the_lowest_isomer_listed_kcal_per_mol": 11.6}
{"isomer": "COc1ccc(N[C@@H](N)C(=O)O)cc1", "delta_h_relative_to_the_lowest_isomer_listed_kcal_per_mol": 19.9}
{"isomer": "CC[C@@](N)(O)c1ccc([N+](=O)[O-])cc1", "delta_h_relative_to_the_lowest_isomer_listed_kcal_per_mol": 74.0}

### C12H11NO2 (±0.2 kcal/mol)

{"isomer": "Cc1ccc(/C(O)=C/C(=O)CC#N)cc1", "delta_h_relative_to_the_lowest_isomer_listed_kcal_per_mol": 0.0}
{"isomer": "Cc1ccc(/C(O)=C\\C(=O)CC#N)cc1", "delta_h_relative_to_the_lowest_isomer_listed_kcal_per_mol": 13.7}